Computed vibrations (isolated molecules, harmonic):

**CN(c1ncno1)c1ncccc1O, C8H8N4O2**

Harmonic vibrations (cm^-1): 63, 82, 110, 149, 158, 215, 272, 300, 315, 360, 383, 485, 497, 566, 581, 601, 625, 657, 721, 770, 780, 816, 834, 883, 911, 927, 946, 975, 990, 1011, 1084, 1106, 1141, 1158, 1176, 1210, 1242, 1276, 1287, 1299, 1319, 1409, 1427, 1466, 1488, 1494, 1512, 1518, 1588, 1623, 1632, 1667, 3069, 3150, 3186, 3187, 3204, 3218, 3270, 3408
Zero-point energy: 435 kJ/mol
Entropy at 298.15 K (vibrations below 60 cm^-1 counted as 60): 436.3 J/(mol K)
Rotational constants (GHz): 1.559, 0.506, 0.411

**CCC[P@@](CCO)[C@@]1(N)C[C@H]1O, C8H18NO2P**

Harmonic vibrations (cm^-1): 46, 61, 72, 106, 114, 148, 166, 184, 202, 226, 229, 265, 285, 296, 332, 368, 388, 423, 472, 478, 513, 569, 636, 653, 688, 794, 804, 819, 831, 835, 901, 907, 922, 958, 977, 998, 1041, 1050, 1059, 1091, 1097, 1122, 1133, 1195, 1218, 1230, 1236, 1255, 1262, 1279, 1308, 1326, 1365, 1375, 1386, 1418, 1419, 1435, 1448, 1466, 1483, 1500, 1506, 1515, 1517, 1655, 2999, 3009, 3024, 3033, 3036, 3060, 3061, 3064, 3110, 3111, 3122, 3133, 3146, 3246, 3492, 3579, 3709, 3839
Zero-point energy: 687 kJ/mol
Entropy at 298.15 K (vibrations below 60 cm^-1 counted as 60): 506.8 J/(mol K)
Rotational constants (GHz): 0.996, 0.591, 0.474

**CC(=O)Nc1ccc(C=O)[nH]1, C7H8N2O2**

Harmonic vibrations (cm^-1): 31, 67, 91, 108, 143, 216, 248, 360, 374, 375, 486, 503, 585, 613, 626, 672, 713, 748, 775, 804, 862, 964, 1005, 1007, 1016, 1039, 1059, 1060, 1213, 1245, 1270, 1346, 1387, 1408, 1446, 1449, 1479, 1500, 1552, 1564, 1644, 1718, 1752, 2961, 3060, 3140, 3159, 3248, 3262, 3598, 3662
Zero-point energy: 386 kJ/mol
Entropy at 298.15 K (vibrations below 60 cm^-1 counted as 60): 425.7 J/(mol K)
Rotational constants (GHz): 2.254, 0.683, 0.526

**CO[C@@H](Oc1nnsn1)[C@@H](C)c1cnc(N)c(Cl)c1[N+](=O)[O-], C10H11ClN6O4S**

Harmonic vibrations (cm^-1): 14, 22, 36, 53, 54, 69, 89, 108, 124, 140, 157, 172, 181, 194, 225, 247, 251, 266, 282, 335, 346, 362, 388, 403, 410, 431, 475, 480, 508, 525, 544, 565, 589, 606, 615, 690, 728, 737, 749, 754, 792, 822, 849, 880, 887, 927, 950, 988, 996, 1027, 1052, 1059, 1109, 1113, 1149, 1169, 1186, 1196, 1220, 1244, 1283, 1299, 1315, 1355, 1371, 1373, 1398, 1402, 1409, 1423, 1464, 1484, 1499, 1500, 1513, 1518, 1522, 1545, 1597, 1604, 1628, 1662, 3023, 3032, 3049, 3087, 3102, 3124, 3151, 3163, 3185, 3595, 3721
Zero-point energy: 610 kJ/mol
Entropy at 298.15 K (vibrations below 60 cm^-1 counted as 60): 632.3 J/(mol K)
Rotational constants (GHz): 0.320, 0.231, 0.192